Computed enthalpies of homolysis (gas phase, 298.15 K, ±0.5 kcal/mol)

**C=CC1CCOCS1**

bond: radicals formed | enthalpy of homolysis (kcal/mol)
C-C: [CH]=C (vinyl radical) + [CH]1CCOCS1 | 94.3
C-H: [CH]=CC1CCOCS1 + [H] (hydrogen atom) | 111.4
C-H: C=[C]C1CCOCS1 + [H] (hydrogen atom) | 109.2
C-H: C=C[C]1CCOCS1 + [H] (hydrogen atom) | 81.1
C-H: C=CC1[CH]COCS1 + [H] (hydrogen atom) | 101.0
C-H: C=CC1C[CH]OCS1 + [H] (hydrogen atom) | 96.7
C-H: C=CC1CCO[CH]S1 + [H] (hydrogen atom) | 92.3

**C=CC1CCSC(C)C1**

C-C: [CH]=C (vinyl radical) + CC1C[CH]CCS1 | 99.7
C-C: C=CC1C[CH]SCC1 + [CH3] (methyl radical) | 83.8
C-H: [CH]=CC1CCSC(C)C1 + [H] (hydrogen atom) | 111.0
C-H: C=[C]C1CCSC(C)C1 + [H] (hydrogen atom) | 108.0
C-H: C=C[C]1CCSC(C)C1 + [H] (hydrogen atom) | 83.7
C-H: C=CC1[CH]CSC(C)C1 + [H] (hydrogen atom) | 98.8
C-H: C=CC1C[CH]SC(C)C1 + [H] (hydrogen atom) | 93.2
C-H: C=CC1CCS[C](C)C1 + [H] (hydrogen atom) | 92.4
C-H: [CH2]C1CC(C=C)CCS1 + [H] (hydrogen atom) | 101.7
C-H: C=CC1[CH]C(C)SCC1 + [H] (hydrogen atom) | 100.1

**C=CC1CCSCC1**

C-C: [CH]=C (vinyl radical) + [CH]1CCSCC1 | 99.8
C-H: [CH]=CC1CCSCC1 + [H] (hydrogen atom) | 111.0
C-H: C=[C]C1CCSCC1 + [H] (hydrogen atom) | 108.0
C-H: C=C[C]1CCSCC1 + [H] (hydrogen atom) | 83.8
C-H: C=CC1[CH]CSCC1 + [H] (hydrogen atom) | 98.6
C-H: C=CC1C[CH]SCC1 + [H] (hydrogen atom) | 93.3